**Conformers of CN[C@@H]1C[C@H](C)N[C@@H](C=O)C1, calculated (gas phase, atoms numbered as in the SMILES, hydrogens last, from a machine-learned potential, ±0.4 kJ/mol)**

| conformer | shape | ΔE (kJ/mol) |
| --- | --- | --- |
| 1 | C1-N2-C3-C4 -165°; N7-C8-C9-O10 -10°; N2 on C3 equatorial; C6 on C5 equatorial; C9 on C8 axial | 0.00 |
| 2 | C1-N2-C3-C4 -65°; N7-C8-C9-O10 -11°; N2 on C3 equatorial; C6 on C5 equatorial; C9 on C8 axial | 1.64 |
| 3 | C1-N2-C3-C4 -167°; N7-C8-C9-O10 146°; N2 on C3 equatorial; C6 on C5 equatorial; C9 on C8 axial | 4.82 |
| 4 | C1-N2-C3-C4 62°; N7-C8-C9-O10 -11°; N2 on C3 equatorial; C6 on C5 equatorial; C9 on C8 axial | 8.75 |
| 5 | C1-N2-C3-C4 68°; N7-C8-C9-O10 144°; N2 on C3 equatorial; C6 on C5 equatorial; C9 on C8 axial | 11.62 |